**Enthalpies of homolysis, calculated (gas phase, 298.15 K, some bonds left out, ±2 kJ/mol)**

NCc1cccc(C=Nc2ccccc2)c1

bond: radicals formed; enthalpy of homolysis (kJ/mol)
C-N: amino radical, [NH2] + [CH2]c1cccc(C=Nc2ccccc2)c1; 308
C-C: [CH2]N + [c]1cccc(C=Nc2ccccc2)c1; 399
C-C: NCc1c[c]ccc1 + [CH]=Nc1ccccc1; 449
C-N: [N]=Cc1cccc(CN)c1 + phenyl radical, [c]1ccccc1; 389
N-H: [NH]Cc1cccc(C=Nc2ccccc2)c1 + hydrogen atom, [H]; 421
C-H: N[CH]c1cccc(C=Nc2ccccc2)c1 + hydrogen atom, [H]; 334
C-H: NCc1[c]ccc(C=Nc2ccccc2)c1 + hydrogen atom, [H]; 472
C-H: NCc1c[c]cc(C=Nc2ccccc2)c1 + hydrogen atom, [H]; 471
C-H: NCc1cc[c]c(C=Nc2ccccc2)c1 + hydrogen atom, [H]; 474
C-H: NCc1cccc([C]=Nc2ccccc2)c1 + hydrogen atom, [H]; 412
C-H: NCc1cccc(C=Nc2[c]cccc2)c1 + hydrogen atom, [H]; 472
C-H: NCc1cccc(C=Nc2c[c]ccc2)c1 + hydrogen atom, [H]; 470
C-H: NCc1cccc(C=Nc2cc[c]cc2)c1 + hydrogen atom, [H]; 473
C-H: NCc1[c]c(C=Nc2ccccc2)ccc1 + hydrogen atom, [H]; 477

OCSCC(F)(F)F

C-O: hydroxyl radical, [OH] + [CH2]SCC(F)(F)F; 375
C-S: [CH2]O + FC(F)(F)C[S]; 307
C-S: OC[S] + [CH2]C(F)(F)F; 316
C-C: [CH2]SCO + F[C](F)F; 388
C-F: OCSC[C](F)F + fluorine atom, [F]; 527
O-H: [O]CSCC(F)(F)F + hydrogen atom, [H]; 443
C-H: O[CH]SCC(F)(F)F + hydrogen atom, [H]; 387
C-H: OCS[CH]C(F)(F)F + hydrogen atom, [H]; 400

BCC(=O)O

C-B: [BH2] + [CH2]C(=O)O; 422
C-C: B[CH2] + O=[C]O; 357
C-O: BC[C]=O + hydroxyl radical, [OH]; 457
B-H: [BH]CC(=O)O + hydrogen atom, [H]; 440
C-H: B[CH]C(=O)O + hydrogen atom, [H]; 391
O-H: BCC([O])=O + hydrogen atom, [H]; 458

N#CNNc1c(N)nsc1C(=O)O

C-N: [C]#N + [NH]Nc1c(N)nsc1C(=O)O; 356
N-N: N#C[NH] + [NH]c1c(N)nsc1C(=O)O; 146
C-N: N#CN[NH] + Nc1[c]c(C(=O)O)sn1; 379
C-N: N#CNNc1[c]nsc1C(=O)O + amino radical, [NH2]; 449
C-C: N#CNNc1[c]snc1N + O=[C]O; 469
C-O: N#CNNc1c(N)nsc1[C]=O + hydroxyl radical, [OH]; 468
N-H: N#C[N]Nc1c(N)nsc1C(=O)O + hydrogen atom, [H]; 294
N-H: N#CN[N]c1c(N)nsc1C(=O)O + hydrogen atom, [H]; 296
N-H: N#CNNc1c([NH])nsc1C(=O)O + hydrogen atom, [H]; 372